# Isomers (calculated, gas phase, 298.15 K)

## C8H11FN2O (±2 kJ/mol)

isomer: relative enthalpy (kJ/mol)
C#C[C@]1(NO)C[C@H](F)[C@]2(N)C[C@@H]21: 418.1
CN(C)CC(=O)n1ccc(F)c1: 118.9
CO[C@H]1CCc2c(F)n[nH]c2C1: 112.1
Cc1nc(O)c(F)cc1N(C)C: 63.3
COc1cc(F)ncc1[C@H](C)N: 57.7
N[C@](O)(CCF)c1ccncc1: 30.9
Nc1ccc([C@](N)(O)CF)cc1: 0.0

## C7H15O2PS (±0.9 kJ/mol)

CP(C)[C@H](CC=O)C[S@@](C)=O: 3.8
CP(C)[C@H](CC=O)C[S@](C)=O: 0.0

## C18H26N2O2 (±4 kJ/mol)

C[C@H](c1cncnc1)[C@H]1CC[C@H]2CCCCO[C@]23COC[C@H]13: 95.3
C[C@H]1C[C@@H]2CCN[C@]2(N(C(=O)c2ccccc2)C(C)(C)C)O1: 20.9
O=C(N[C@H]1CCC[C@H]2NC[C@@H]3CCCC[C@H]3[C@H]21)c1ccoc1: 0.0